# Conformers of C1CC[C@@H]2CCCN[C@@H]3CCC[C@]23CC1, calculated (gas phase, atoms numbered as in the SMILES, hydrogens last, machine-learned potential, ±0.4 kJ/mol)

conformer	shape	ΔE (kJ/mol)
1	differs in other angles	0.0
2	differs in other angles	3.7
3	differs in other angles	5.6
4	differs in other angles	9.5
5	differs in other angles	13.4